Electron affinities of radicals, calculated (isolated molecules, 298.15 K, ±1.8 kJ/mol)

| radical | anion | electron affinity (kJ/mol) |
| --- | --- | --- |
| C=C(C)PCC[O] | C=C(C)PCC[O-] | 213 |
| CSN1CCC([O])CC1 | CSN1CCC([O-])CC1 | 215 |
| CO[CH]C(=O)CS | CO[CH-]C(=O)CS | 178 |
| COCC(=O)[CH]S | COCC(=O)[CH-]S | 177 |
| COCC(=O)C[S] | COCC(=O)C[S-] | 248 |
| CSc1ccc([O])s1 | CSc1ccc([O-])s1 | 208 |
| C=CC1CCC=CC1[S] | C=CC1CCC=CC1[S-] | 216 |